Electron affinities of radicals, computed (gas phase, 298.15 K, machine-learned potential, ±2 kJ/mol):

radical	anion	electron affinity (kJ/mol)
CNC(=O)[CH]NC(C)=O	CNC(=O)[CH-]NC(C)=O	142.4
[CH2]C(=O)NCC(=O)NC	[CH2-]C(=O)NCC(=O)NC	200.1
CC#C[S]	CC#C[S-]	217.7
O=C(C=CCO)[C]1CC1	O=C(C=CCO)[C-]1CC1	227.5
[O]CC=CC(=O)C1CC1	O=C(C=CC[O-])C1CC1	230.1
C[N]C(=O)CNC(C)=O	C[N-]C(=O)CNC(C)=O	302.7
CNC(=O)C[N]C(C)=O	CNC(=O)C[N-]C(C)=O	310.6